**Reaction enthalpies from bond strengths, calculated (gas phase, 298.15 K, bond dissociation enthalpies in kJ/mol, ±2 kJ/mol)**

NCCCCCCO + chlorine, ClCl → NCl + OCCCCCCCl; broken N-C in NCCCCCCO 366.8, Cl-Cl in chlorine, ClCl 242.0; formed N-Cl in NCl 256.4, C-Cl in OCCCCCCCl 355.9; ΔH 608.8 - 612.3 = -3.5 kJ/mol

C=CC(N=C=O)c1ccccc1 + hydrogen chloride, Cl → chlorobenzene, Clc1ccccc1 + C=CCN=C=O; broken C-C in C=CC(N=C=O)c1ccccc1 347.4, Cl-H in hydrogen chloride, Cl 431.1; formed C-Cl in chlorobenzene, Clc1ccccc1 405.4, C-H in C=CCN=C=O 331.9; ΔH 778.5 - 737.3 = 41.2 kJ/mol